# Calculated geometry (isolated molecules, Å, at the energy minimum)

19
C8H10O
O -0.8932 0.2424 -2.1208
H -0.3280 0.9546 0.3422
H 0.8208 -0.6083 -2.9228
H -2.5577 -1.2036 0.3885
C 0.0458 -0.9600 1.2965
H -2.6792 0.5051 -0.2568
C 1.5131 0.7578 2.2126
H -0.7096 -1.6520 -1.2574
C -2.0626 -0.3597 -0.0683
C -0.6184 -0.0866 0.3279
H 1.4482 -1.2951 2.8247
C 0.4399 0.3582 -2.5824
H 1.0939 0.7380 -1.7937
H 0.4292 1.0541 -3.4157
C 1.9536 1.8815 2.2733
H 2.3402 2.8684 2.3271
C -0.9808 -0.6225 -1.0414
H -0.2664 -1.9981 1.3189
C 1.0113 -0.5742 2.1476

Structure: C#C/C=C\[C@@H]1C[C@H]1OC

25
C13H11Cl
C -0.1381 1.2224 -1.8858
C 1.4455 -0.1779 4.4467
C -0.7457 2.4665 -1.7467
C -0.6164 0.1076 -1.2020
H 1.8881 -2.1420 -2.1361
H 0.7206 -2.8914 -0.0539
H -2.1018 -0.5917 0.1798
H -3.2011 1.6129 0.4293
C 0.0188 -1.2319 -1.3465
C 1.0676 -1.5795 2.2511
C -1.7271 0.2618 -0.3695
C 1.5000 -1.3801 -1.4781
H 1.5984 0.3868 5.3321
H -0.3722 3.3297 -2.2771
H 1.1540 0.0303 0.9140
H 0.9411 -2.6484 2.3769
H -0.5777 -1.9582 -1.8834
H 0.7183 1.1220 -2.5386
Cl -2.6046 4.1354 -0.7232
C 1.0308 -1.0411 1.0233
C 1.2714 -0.8106 3.4324
C -2.3469 1.4943 -0.2206
C 0.8252 -1.8250 -0.1999
H 2.0978 -0.4822 -1.4119
C -1.8460 2.5904 -0.9122

Structure: C#C/C=C/[C@@H]1C[C@@H]1c1ccc(Cl)cc1

25
C13H11Cl
C -0.3242 0.2959 -1.3763
C 0.7455 2.3682 1.6012
H -0.1159 -1.1116 -3.0857
C -3.8053 -2.9441 0.4946
H 1.1775 -1.2662 -1.8103
C 0.1829 -0.9285 -2.0653
C 2.0969 2.5485 1.3324
C 2.6794 2.0033 0.1985
C -1.2971 -2.3935 1.0790
C -0.0254 1.6281 0.7157
H -1.0250 0.8984 -1.9400
C -0.8678 -1.0712 -0.9860
H 2.3399 0.8399 -1.5660
C 0.5344 1.0669 -0.4342
H 0.5287 -1.4860 0.6423
C -0.4843 -1.6611 0.3003
H -1.8749 -1.2882 -1.3115
H -4.8168 -3.1715 0.2667
Cl 3.0693 3.4644 2.4353
H -1.0755 1.4714 0.9245
C 1.8911 1.2645 -0.6784
C -2.6530 -2.6868 0.7517
H -0.9240 -2.7930 2.0118
H 0.3125 2.7963 2.4930
H 3.7312 2.1559 0.0069

Structure: C#C/C=C\[C@@H]1C[C@@H]1c1ccc(Cl)cc1

29
C14H14O
C -1.2282 0.6338 0.0425
H -2.2026 2.5384 -0.5461
C -0.7645 2.6755 3.1654
C 0.8554 -1.4473 -2.3674
H -2.5878 3.8076 6.1716
H 3.1889 -4.3430 -3.3737
C -0.3151 -0.4035 -0.5106
C 2.5373 -3.4827 -3.2645
H -0.5678 2.2641 -1.3059
H 1.4939 -3.1094 0.5059
H 1.0835 -1.4557 -3.4217
H 0.4294 1.8105 0.9084
H 0.3167 2.7183 3.2144
H -0.4074 0.2727 -2.5372
H 1.6400 -3.6266 -3.8688
H -0.0022 -1.3456 1.3948
C 0.0083 -0.4599 -1.8584
C -0.6509 1.7782 0.8560
C -2.0663 3.4808 5.3069
H 3.0598 -2.5855 -3.6005
H -2.1744 0.2607 0.4162
C 1.0688 -2.3607 -0.1471
H -2.4504 2.1982 2.0181
C -1.3662 2.2327 2.0513
C -1.2549 2.0221 -0.5090
C 1.3862 -2.4012 -1.5076
C 0.2318 -1.3744 0.3383
O 2.2197 -3.4057 -1.8894
C -1.4809 3.1075 4.3181

Structure: C#C/C=C/[C@@H]1C[C@H]1c1ccc(OC)cc1

29
C14H14O
C 3.1597 1.4089 0.7877
H 0.0339 -0.1368 -3.0890
H -2.2784 -1.0248 -3.2017
H -2.7291 -0.3361 0.9999
C -4.7197 -1.3309 -0.1374
H -4.8995 -0.3454 0.2957
C 2.2737 0.4117 0.1818
H 3.6031 2.1403 0.1212
H 2.3302 -1.0680 -1.4708
C 2.5203 -0.0296 -1.2442
C -0.0400 0.2752 -0.9833
H 3.3573 0.4138 -1.7637
C -2.1404 -0.2950 0.0967
C -0.8388 0.2062 0.1504
C 2.4832 -0.1564 3.9132
O -3.9040 -1.2437 -1.2885
H 1.8897 -0.3423 0.8547
H -5.6605 -1.7568 -0.4693
H 1.4301 1.8734 -1.2301
C -0.5751 -0.1749 -2.1950
H 2.0969 -0.8141 4.6512
C -1.8634 -0.6726 -2.2682
C 2.9265 0.5901 3.0724
H -4.2712 -1.9808 0.6160
C -2.6537 -0.7348 -1.1186
C 1.3396 0.8359 -0.9295
H -0.4434 0.5437 1.0998
C 3.4538 1.4849 2.0962
H 4.1192 2.2589 2.4524

Structure: C#C/C=C\[C@@H]1C[C@H]1c1ccc(OC)cc1

21
C9H12
H -1.4519 1.8911 2.0047
C 0.1207 -1.3897 0.1267
H -1.4180 0.0078 -0.5177
H 2.7303 -3.2594 0.3777
C -1.9644 2.5079 0.0794
C -0.9504 2.2049 1.0871
H -0.4084 3.1235 1.3216
C 1.7211 -3.3080 -0.0336
H 1.7933 -1.3875 -1.1199
H 0.7814 0.9122 1.4098
H 1.5439 0.7963 -0.9300
C -0.3865 -0.0346 -0.1885
C 0.0365 1.1375 0.6580
H -0.4612 -1.9594 0.8463
H 1.0763 -3.7858 0.7022
C 1.2185 -1.9452 -0.3884
C 0.5036 1.0310 -0.7645
H 1.7682 -3.9481 -0.9154
C -2.7905 2.7440 -0.7661
H 0.0593 1.7020 -1.4849
H -3.5218 2.9595 -1.5045

Structure: C#CC[C@@H]1C[C@H]1/C=C/C